# Vibrations, computed (gas phase, harmonic)

## C=C[C@@H]1[C@@H](CN)CC[C@@H]2c3nncnc3[C@H]12, C12H16N4

Vibrational wavenumbers, cm⁻¹: 32, 62, 78, 81, 114, 140, 201, 215, 264, 273, 288, 308, 340, 372, 395, 427, 498, 512, 563, 586, 621, 629, 691, 735, 788, 806, 815, 848, 860, 872, 915, 926, 942, 951, 960, 969, 995, 1011, 1029, 1034, 1070, 1094, 1108, 1124, 1160, 1168, 1173, 1188, 1202, 1212, 1235, 1246, 1250, 1272, 1308, 1320, 1327, 1331, 1345, 1355, 1371, 1377, 1399, 1400, 1423, 1425, 1464, 1493, 1510, 1512, 1600, 1632, 1661, 1690, 2988, 3020, 3037, 3041, 3056, 3073, 3078, 3089, 3092, 3094, 3132, 3142, 3205, 3233, 3509, 3592
Zero-point energy: 170.1 kcal/mol
Entropy at 298.15 K (vibrations below 60 cm^-1 counted as 60): 493.7 J/(mol K)
Rotational constants (GHz): 0.943, 0.419, 0.348

## C=C[C@@H]1[C@@H](CN)CC[C@H]2c3nncnc3[C@@H]12, C12H16N4

Vibrational wavenumbers, cm⁻¹: 27, 60, 74, 85, 134, 158, 184, 242, 255, 266, 274, 307, 333, 374, 407, 418, 454, 498, 573, 599, 618, 628, 678, 714, 790, 807, 835, 836, 861, 896, 908, 928, 941, 954, 963, 982, 1000, 1012, 1020, 1055, 1090, 1092, 1108, 1128, 1155, 1163, 1180, 1188, 1205, 1210, 1226, 1254, 1260, 1273, 1285, 1312, 1321, 1328, 1358, 1362, 1379, 1386, 1390, 1398, 1421, 1423, 1464, 1488, 1508, 1510, 1602, 1633, 1665, 1691, 2998, 3011, 3039, 3039, 3052, 3066, 3073, 3078, 3094, 3102, 3129, 3141, 3206, 3234, 3506, 3590
Zero-point energy: 170.1 kcal/mol
Entropy at 298.15 K (vibrations below 60 cm^-1 counted as 60): 493.5 J/(mol K)
Rotational constants (GHz): 0.970, 0.392, 0.315

## C=C[C@@H]1[C@H](CNC(=O)c2cnon2)CCCN1C(C)=O, C13H18N4O3

Vibrational wavenumbers, cm⁻¹: 16, 24, 27, 36, 65, 82, 101, 117, 128, 162, 189, 193, 219, 228, 272, 291, 312, 317, 352, 361, 407, 428, 474, 483, 522, 529, 568, 592, 604, 637, 639, 650, 672, 780, 790, 804, 811, 871, 883, 903, 910, 936, 942, 948, 960, 990, 999, 1008, 1019, 1046, 1050, 1057, 1068, 1075, 1093, 1128, 1145, 1177, 1194, 1198, 1236, 1255, 1274, 1296, 1302, 1328, 1336, 1344, 1377, 1388, 1394, 1404, 1404, 1410, 1424, 1448, 1460, 1462, 1468, 1481, 1484, 1489, 1494, 1501, 1514, 1572, 1604, 1690, 1714, 1747, 3003, 3027, 3037, 3040, 3052, 3076, 3080, 3090, 3094, 3124, 3135, 3143, 3152, 3161, 3172, 3247, 3289, 3617
Zero-point energy: 196.3 kcal/mol
Entropy at 298.15 K (vibrations below 60 cm^-1 counted as 60): 594.0 J/(mol K)
Rotational constants (GHz): 0.547, 0.195, 0.175

## C=C[C@@H]1[C@@H](CO)C[C@@]1(C)[C@@](C)(/C=N/O)CNC(C)=O, C14H24N2O3

Vibrational wavenumbers, cm⁻¹: 43, 58, 69, 76, 82, 96, 110, 117, 138, 167, 174, 182, 203, 219, 239, 256, 272, 280, 289, 295, 326, 330, 353, 373, 379, 402, 411, 440, 462, 506, 541, 551, 564, 594, 607, 639, 651, 669, 688, 779, 830, 871, 886, 894, 930, 935, 947, 955, 963, 974, 987, 998, 1015, 1020, 1027, 1035, 1067, 1078, 1090, 1106, 1120, 1147, 1158, 1179, 1199, 1204, 1219, 1238, 1260, 1268, 1280, 1292, 1299, 1311, 1323, 1332, 1351, 1381, 1397, 1406, 1411, 1418, 1420, 1428, 1444, 1470, 1484, 1493, 1493, 1497, 1502, 1504, 1505, 1512, 1529, 1571, 1683, 1693, 1707, 3004, 3038, 3042, 3049, 3050, 3055, 3062, 3078, 3086, 3108, 3114, 3117, 3126, 3132, 3134, 3135, 3141, 3143, 3143, 3149, 3231, 3639, 3737, 3844
Zero-point energy: 234.1 kcal/mol
Entropy at 298.15 K (vibrations below 60 cm^-1 counted as 60): 617.5 J/(mol K)
Rotational constants (GHz): 0.431, 0.345, 0.265

## C=C[C@@H]1[C@@H](CO)C[C@]1(C)[C@](C)(/C=N/O)CNC(C)=O, C14H24N2O3

Vibrational wavenumbers, cm⁻¹: 37, 40, 52, 59, 73, 79, 81, 99, 102, 131, 158, 166, 195, 200, 211, 230, 240, 259, 270, 287, 306, 316, 346, 357, 371, 388, 394, 421, 462, 474, 504, 510, 540, 575, 586, 628, 645, 654, 691, 800, 809, 844, 870, 890, 910, 937, 942, 957, 967, 975, 992, 1002, 1004, 1019, 1027, 1038, 1059, 1071, 1099, 1116, 1122, 1132, 1161, 1168, 1184, 1196, 1207, 1231, 1257, 1270, 1272, 1287, 1298, 1309, 1328, 1340, 1359, 1378, 1395, 1401, 1406, 1410, 1415, 1420, 1441, 1470, 1480, 1481, 1491, 1494, 1498, 1499, 1504, 1510, 1521, 1556, 1682, 1694, 1739, 3015, 3039, 3044, 3046, 3052, 3057, 3058, 3092, 3094, 3104, 3110, 3112, 3118, 3123, 3139, 3142, 3146, 3148, 3155, 3165, 3232, 3660, 3839, 3852
Zero-point energy: 233.0 kcal/mol
Entropy at 298.15 K (vibrations below 60 cm^-1 counted as 60): 643.2 J/(mol K)
Rotational constants (GHz): 0.601, 0.228, 0.211

## C=C[C@@H]1[C@@H](Cl)[C@@]2(C#N)C[C@@H](F)O[C@H]12, C9H9ClFNO

Vibrational wavenumbers, cm⁻¹: 60, 72, 110, 126, 147, 164, 186, 205, 307, 333, 378, 394, 416, 474, 545, 564, 640, 682, 701, 766, 789, 832, 853, 891, 903, 953, 955, 1006, 1018, 1032, 1042, 1072, 1120, 1136, 1166, 1196, 1216, 1237, 1254, 1272, 1285, 1334, 1343, 1354, 1363, 1386, 1462, 1480, 1493, 1689, 2279, 3035, 3093, 3107, 3140, 3148, 3149, 3164, 3195, 3244
Zero-point energy: 104.3 kcal/mol
Entropy at 298.15 K (vibrations below 60 cm^-1 counted as 60): 453.4 J/(mol K)
Rotational constants (GHz): 0.831, 0.611, 0.498